## Tautomers (computed, gas phase, 298.15 K, machine-learned potential, ±3 kJ/mol)

{"tautomer_a": "CC#CC=C(O)OC(O)=CSC", "tautomer_b": "CC#CCC(=O)OC(=O)CSC", "delta_h_a_to_b_kj_per_mol": -131.3, "delta_g_a_to_b_kj_per_mol": -129.9}
{"tautomer_a": "CC#CCC(=O)OC(O)=CSC", "tautomer_b": "CC#CCC(=O)OC(=O)CSC", "delta_h_a_to_b_kj_per_mol": -66.0, "delta_g_a_to_b_kj_per_mol": -63.0}
{"tautomer_a": "CC#CC=C(O)OC(=O)CSC", "tautomer_b": "CC#CCC(=O)OC(=O)CSC", "delta_h_a_to_b_kj_per_mol": -53.1, "delta_g_a_to_b_kj_per_mol": -50.7}
{"tautomer_a": "CC(O)=CC(=O)OC(O)=Cc1ccc(N)cc1", "tautomer_b": "CC(=O)CC(=O)OC(=O)Cc1ccc(N)cc1", "delta_h_a_to_b_kj_per_mol": -49.7, "delta_g_a_to_b_kj_per_mol": -55.7}
{"tautomer_a": "C=C(O)CC(=O)OC(=O)Cc1ccc(N)cc1", "tautomer_b": "CC(=O)CC(=O)OC(=O)Cc1ccc(N)cc1", "delta_h_a_to_b_kj_per_mol": -42.8, "delta_g_a_to_b_kj_per_mol": -46.4}
{"tautomer_a": "CC(O)=CC(=O)OC(=O)Cc1ccc(N)cc1", "tautomer_b": "CC(=O)CC(=O)OC(=O)Cc1ccc(N)cc1", "delta_h_a_to_b_kj_per_mol": 3.1, "delta_g_a_to_b_kj_per_mol": 0.5}
{"tautomer_a": "CC(=O)NC=C(O)OC(=O)CC(F)(F)F", "tautomer_b": "CC(=O)NCC(=O)OC(=O)CC(F)(F)F", "delta_h_a_to_b_kj_per_mol": -56.6, "delta_g_a_to_b_kj_per_mol": -59.4}
{"tautomer_a": "CC(=O)NCC(=O)OC(O)=CC(F)(F)F", "tautomer_b": "CC(=O)NCC(=O)OC(=O)CC(F)(F)F", "delta_h_a_to_b_kj_per_mol": -67.9, "delta_g_a_to_b_kj_per_mol": -70.2}
{"tautomer_a": "C=C(O)NC=C(O)OC(O)=CC(F)(F)F", "tautomer_b": "CC(=O)NCC(=O)OC(=O)CC(F)(F)F", "delta_h_a_to_b_kj_per_mol": -261.7, "delta_g_a_to_b_kj_per_mol": -265.6}
{"tautomer_a": "CC(=O)NC=C(O)OC(O)=CC(F)(F)F", "tautomer_b": "CC(=O)NCC(=O)OC(=O)CC(F)(F)F", "delta_h_a_to_b_kj_per_mol": -141.4, "delta_g_a_to_b_kj_per_mol": -146.5}
{"tautomer_a": "CC(=O)NC=C(O)OC(O)=CC1CC1", "tautomer_b": "CC(=O)NCC(=O)OC(=O)CC1CC1", "delta_h_a_to_b_kj_per_mol": -148.8, "delta_g_a_to_b_kj_per_mol": -153.3}
{"tautomer_a": "CC(=O)NC=C(O)OC(=O)CC1CC1", "tautomer_b": "CC(=O)NCC(=O)OC(=O)CC1CC1", "delta_h_a_to_b_kj_per_mol": -60.3, "delta_g_a_to_b_kj_per_mol": -63.0}
{"tautomer_a": "CC(=O)NCC(=O)OC(O)=CC1CC1", "tautomer_b": "CC(=O)NCC(=O)OC(=O)CC1CC1", "delta_h_a_to_b_kj_per_mol": -66.5, "delta_g_a_to_b_kj_per_mol": -65.2}
{"tautomer_a": "C=C(O)NCC(=O)OC(=O)CC1CC1", "tautomer_b": "CC(=O)NCC(=O)OC(=O)CC1CC1", "delta_h_a_to_b_kj_per_mol": -97.9, "delta_g_a_to_b_kj_per_mol": -102.9}
{"tautomer_a": "CC(O)=NCC(=O)OC(=O)Cc1ccc(Cl)cc1", "tautomer_b": "CC(=O)NCC(=O)OC(=O)Cc1ccc(Cl)cc1", "delta_h_a_to_b_kj_per_mol": -62.5, "delta_g_a_to_b_kj_per_mol": -62.2}
{"tautomer_a": "C=C(O)NC=C(O)OC(O)=Cc1ccc(Cl)cc1", "tautomer_b": "CC(=O)NCC(=O)OC(=O)Cc1ccc(Cl)cc1", "delta_h_a_to_b_kj_per_mol": -274.4, "delta_g_a_to_b_kj_per_mol": -273.7}
{"tautomer_a": "C=C(O)NC=C(O)OC(=O)Cc1ccc(Cl)cc1", "tautomer_b": "CC(=O)NCC(=O)OC(=O)Cc1ccc(Cl)cc1", "delta_h_a_to_b_kj_per_mol": -176.3, "delta_g_a_to_b_kj_per_mol": -176.9}
{"tautomer_a": "CC(=O)NC=C(O)OC(=O)Cc1ccc(Cl)cc1", "tautomer_b": "CC(=O)NCC(=O)OC(=O)Cc1ccc(Cl)cc1", "delta_h_a_to_b_kj_per_mol": -68.9, "delta_g_a_to_b_kj_per_mol": -68.3}
{"tautomer_a": "C=C(O)OC(O)=CC(C)(C)C", "tautomer_b": "CC(=O)OC(=O)CC(C)(C)C", "delta_h_a_to_b_kj_per_mol": -187.1, "delta_g_a_to_b_kj_per_mol": -189.7}
{"tautomer_a": "C=C(O)OC(=O)CC(C)(C)C", "tautomer_b": "CC(=O)OC(=O)CC(C)(C)C", "delta_h_a_to_b_kj_per_mol": -74.1, "delta_g_a_to_b_kj_per_mol": -77.8}
{"tautomer_a": "CC(=O)OC(O)=CC(C)(C)C", "tautomer_b": "CC(=O)OC(=O)CC(C)(C)C", "delta_h_a_to_b_kj_per_mol": -74.3, "delta_g_a_to_b_kj_per_mol": -74.3}
{"tautomer_a": "C=C(O)OC(O)=CC(F)(F)F", "tautomer_b": "CC(=O)OC(=O)CC(F)(F)F", "delta_h_a_to_b_kj_per_mol": -174.0, "delta_g_a_to_b_kj_per_mol": -175.5}
{"tautomer_a": "C=C(O)OC(=O)CC(F)(F)F", "tautomer_b": "CC(=O)OC(=O)CC(F)(F)F", "delta_h_a_to_b_kj_per_mol": -79.7, "delta_g_a_to_b_kj_per_mol": -82.7}
{"tautomer_a": "CC(=O)OC(O)=CC(F)(F)F", "tautomer_b": "CC(=O)OC(=O)CC(F)(F)F", "delta_h_a_to_b_kj_per_mol": -67.1, "delta_g_a_to_b_kj_per_mol": -67.8}
{"tautomer_a": "C=C(O)OC(O)=CC1CC1", "tautomer_b": "CC(=O)OC(=O)CC1CC1", "delta_h_a_to_b_kj_per_mol": -174.3, "delta_g_a_to_b_kj_per_mol": -177.9}
{"tautomer_a": "C=C(O)OC(=O)CC1CC1", "tautomer_b": "CC(=O)OC(=O)CC1CC1", "delta_h_a_to_b_kj_per_mol": -74.6, "delta_g_a_to_b_kj_per_mol": -79.4}
{"tautomer_a": "CC(=O)OC(O)=CC1CC1", "tautomer_b": "CC(=O)OC(=O)CC1CC1", "delta_h_a_to_b_kj_per_mol": -64.4, "delta_g_a_to_b_kj_per_mol": -66.0}